Acidities, calculated (gas phase, 298.15 K, machine-learned potential, ±2 kJ/mol)

**C#Cc1ccnc(S)n1**

ion formed         atom  deprotonation enthalpy (kJ/mol)
C#Cc1ccnc([S-])n1  S     1408
[C-]#Cc1ccnc(S)n1  C     1499

**C#Cc1ccnc([N+](=O)[O-])n1**

ion formed                    atom  deprotonation enthalpy (kJ/mol)
[C-]#Cc1ccnc([N+](=O)[O-])n1  C     1466

**C#Cc1nccc(C#N)n1**

ion formed           atom  deprotonation enthalpy (kJ/mol)
[C-]#Cc1nccc(C#N)n1  C     1498

**C#Cc1nccc(C(C)C)n1**

ion formed             atom  deprotonation enthalpy (kJ/mol)
[C-]#Cc1nccc(C(C)C)n1  C     1538

**C#Cc1nccc(C(N)=O)n1**

ion formed               atom  deprotonation enthalpy (kJ/mol)
C#Cc1nccc(C([NH-])=O)n1  N     1479
[C-]#Cc1nccc(C(N)=O)n1   C     1510

**C#Cc1nccc(C2CC2)n1**

ion formed             atom  deprotonation enthalpy (kJ/mol)
[C-]#Cc1nccc(C2CC2)n1  C     1539

**C#Cc1nccc(C=O)n1**

ion formed           atom  deprotonation enthalpy (kJ/mol)
[C-]#Cc1nccc(C=O)n1  C     1511